Acidities of CC(=O)OC(O)C(O)Cc1cccs1, computed (gas phase, 298.15 K, machine-learned potential, ±0.03 eV)

ion formed: atom, deprotonation enthalpy (eV)
CC(=O)OC(O)C([O-])Cc1cccs1: O, 15.221
[CH2-]C(=O)OC(O)C(O)Cc1cccs1: C, 15.455